**Bonds broken and formed (computed, gas phase, 298.15 K, bond dissociation enthalpies in kJ/mol, from a machine-learned potential, ±2 kJ/mol)**

CN(CN)c1nncs1 + Cl -> NCN(CCl)c1nncs1 + [H][H]: ΔH 59 kJ/mol
  broken: C-H in CN(CN)c1nncs1 382, Cl-H in Cl 431
  formed: C-Cl in NCN(CCl)c1nncs1 319, H-H in [H][H] 435

CN(CO)c1cnon1 + O -> OCO + CNc1cnon1: ΔH 28 kJ/mol
  broken: C-N in CN(CO)c1cnon1 328, O-H in O 496
  formed: C-O in OCO 413, N-H in CNc1cnon1 383